**Enthalpies of homolysis (computed, isolated molecules, 298.15 K, from a machine-learned potential, ±0.5 kcal/mol)**

O=[N+]([O-])c1ccc(-c2ccc[nH]2)cc1:

bond: radicals formed, enthalpy of homolysis (kcal/mol)
- C-C: O=[N+]([O-])c1cc[c]cc1 + [c]1ccc[nH]1, 127.4
- C-H: O=[N+]([O-])c1[c]cc(-c2ccc[nH]2)cc1 + [H], 115.6
- C-H: O=[N+]([O-])c1c[c]c(-c2ccc[nH]2)cc1 + [H], 111.9
- C-H: O=[N+]([O-])c1ccc(-c2[c]cc[nH]2)cc1 + [H], 118.9
- C-H: O=[N+]([O-])c1ccc(-c2c[c]c[nH]2)cc1 + [H], 119.9
- C-H: O=[N+]([O-])c1ccc(-c2cc[c][nH]2)cc1 + [H], 119.9
- N-H: O=[N+]([O-])c1ccc(C2=CC=C[N]2)cc1 + [H], 89.2
- C-N: O=[N+][O-] + [c]1ccc(-c2ccc[nH]2)cc1, 74.4

NCOC(=O)C(N)C(F)(F)F:

- C-N: [NH2] + [CH2]OC(=O)C(N)C(F)(F)F, 91.6
- C-O: [CH2]N + NC(C([O])=O)C(F)(F)F, 89.9
- C-O: NC[O] + NC([C]=O)C(F)(F)F, 100.4
- C-C: NCO[C]=O + N[CH]C(F)(F)F, 81.2
- C-N: NCOC(=O)[CH]C(F)(F)F + [NH2], 84.5
- C-C: N[CH]C(=O)OCN + F[C](F)F, 76.2
- C-F: NCOC(=O)C(N)[C](F)F + [F], 126.9
- N-H: [NH]COC(=O)C(N)C(F)(F)F + [H], 104.0
- C-H: N[CH]OC(=O)C(N)C(F)(F)F + [H], 97.4
- C-H: NCOC(=O)[C](N)C(F)(F)F + [H], 83.9
- N-H: [NH]C(C(=O)OCN)C(F)(F)F + [H], 104.5

CN(C)c1ccnc(CN)n1:

- C-N: [CH3] + C[N]c1ccnc(CN)n1, 78.9
- C-N: C[N]C + NCc1n[c]ccn1, 98.9
- C-C: CN(C)c1ccn[c]n1 + [CH2]N, 93.9
- C-N: [CH2]c1nccc(N(C)C)n1 + [NH2], 77.1
- C-H: [CH2]N(C)c1ccnc(CN)n1 + [H], 91.6
- C-H: CN(C)c1[c]cnc(CN)n1 + [H], 112.6
- C-H: CN(C)c1c[c]nc(CN)n1 + [H], 106.7
- C-H: CN(C)c1ccnc([CH]N)n1 + [H], 77.5
- N-H: CN(C)c1ccnc(C[NH])n1 + [H], 99.8

CC(C)C(C)CCF:

- C-C: [CH3] + C[CH]C(C)CCF, 86.8
- C-C: C[CH]C + C[CH]CCF, 84.2
- C-C: CC(C)[CH]CCF + [CH3], 86.9
- C-C: C[CH]C(C)C + [CH2]CF, 87.0
- C-C: [CH2]C(C)C(C)C + [CH2]F, 91.0
- C-F: [CH2]CC(C)C(C)C + [F], 112.9
- C-H: [CH2]C(C)C(C)CCF + [H], 100.8
- C-H: C[C](C)C(C)CCF + [H], 95.6
- C-H: C[C](CCF)C(C)C + [H], 96.6
- C-H: [CH2]C(CCF)C(C)C + [H], 100.5
- C-H: CC(C)C(C)[CH]CF + [H], 99.8
- C-H: CC(C)C(C)C[CH]F + [H], 98.9